## Enthalpies of isomers of C14H11N3 (calculated, isolated molecules, 298.15 K, ±0.3 kcal/mol)

isomer: relative enthalpy (kcal/mol)
N#Cc1ccc(/C=N/Cc2ccncc2)cc1: 0.0
N#Cc1ccc(/C=N\Cc2ccncc2)cc1: 5.5